**Geometry (computed, isolated molecules, Å, at the energy minimum)**

20
C7H10N2S
H -1.1861 -1.0606 1.4909
C -0.1264 1.2382 0.9845
S 1.9894 3.7729 -1.2528
C -0.0466 0.1099 0.1587
H -0.1254 -3.2432 0.9368
N 0.6101 0.1352 -0.9979
C 0.3481 -2.3036 0.6537
H -2.2467 -2.5081 -0.2340
H 0.4775 3.2966 1.1611
C -0.6990 -1.2004 0.5224
H -0.6670 1.1929 1.9197
C 0.4966 2.3895 0.5740
C -1.7585 -1.5743 -0.5113
N 1.2177 1.2476 -1.4102
H -2.5206 -0.8001 -0.5959
H 2.4092 3.1653 -2.3683
C 1.1671 2.3402 -0.6541
H 0.8588 -2.4428 -0.2977
H 1.0943 -2.0543 1.4075
H -1.2923 -1.7008 -1.4872
SMILES: CC(C)c1ccc(S)nn1

18
C6H10N2
C -0.1214 -0.4715 -0.3596
C -1.2986 -0.1879 0.5555
C 1.0420 0.5444 -0.3938
H -2.8044 1.0266 -0.6700
H 0.7854 -2.5554 -0.3612
H -0.4755 -0.6587 -1.3758
H 2.2133 -0.8839 -1.5668
H 1.0429 1.3006 -1.1751
H -0.9309 -0.0364 1.5735
C 0.9015 -1.5553 0.0502
N -1.5710 3.1764 1.1387
H 2.9562 -0.5982 0.0171
C -2.0932 1.0155 0.1386
H 0.9715 -1.6219 1.1370
N -1.8169 2.1733 0.6513
C 2.0138 -0.6495 -0.5225
H -1.9641 -1.0532 0.5875
H 1.1494 1.0351 0.5753
SMILES: [N-]=[N+]=CCC1CCC1

34
C13H10N6O5
N 1.5339 -1.7793 3.9730
H -3.6085 1.8368 -0.6457
C 1.8212 -0.0666 -2.2016
C -0.3877 -0.4883 2.4478
H 3.7373 -0.2793 -4.1983
N 2.4410 0.6617 -5.6244
C 1.2231 -0.6681 0.6072
O -3.0476 1.4123 0.0160
H -2.0781 0.7297 4.3942
H 0.9569 1.6910 -7.1243
O -1.7635 1.3121 -1.7998
H -1.8844 -0.5960 5.5389
C -1.9192 1.0701 -0.6238
O -3.0750 -0.9295 3.8642
H 2.1915 -0.9960 0.2704
O 0.4290 1.6803 -6.3204
H -0.0655 0.6851 -2.1387
C -1.2799 0.1568 1.5656
C 0.3490 -0.0295 -0.2441
C -1.9350 -0.3472 4.4766
N 0.6552 0.2304 -1.5811
H 0.2289 -1.6282 5.5562
C 0.3423 -1.3900 4.5072
H -2.2547 0.4560 1.9163
N 1.7952 -1.5422 2.7261
H -2.9997 -1.8836 3.9351
N 1.8014 0.3322 -3.5639
C -0.6492 -0.7484 3.8113
O 2.8087 -0.5971 -1.7529
C 1.1756 1.1074 -5.3786
C 2.8004 0.1799 -4.4566
N 0.7280 0.9402 -4.1569
C -0.9337 0.3889 0.2543
C 0.8630 -0.9014 1.9506
SMILES: O=C(O)c1cc2c(CO)cnnc2cc1NC(=O)n1cnc(O)n1